## Computed geometry and vibrations (isolated molecules, Å, at the energy minimum)

### C=COCN[C@H]1CCCO[C@@H]1CC, C10H19NO2

32
C=COCN[C@H]1CCCO[C@@H]1CC C10H19NO2
H -0.3022 0.1667 -2.2798
H 1.4376 0.3912 3.6106
H -0.7099 3.5876 -0.7322
C 1.2653 0.5501 2.5471
C 0.0560 -3.4861 -1.5916
H 0.0194 -4.4065 0.3319
H 0.2686 2.6036 -2.7725
H -1.5444 -2.6704 0.3335
H -0.2545 2.0198 2.9351
C 0.4751 2.1437 -1.8044
H 0.2933 -3.6023 -2.6398
H 1.5128 1.8041 -1.8134
O -0.4282 -2.2475 -1.3478
H 1.3871 -0.4130 2.0514
H -1.4082 1.9551 0.8097
H 2.0354 1.2231 2.1748
C 0.3045 3.1671 -0.6992
H -1.4950 1.3023 -1.6550
C -0.4562 0.9649 -1.5552
O 0.5363 2.5892 0.5714
H 1.0172 3.9840 -0.7937
H -0.8882 0.4134 2.6025
C -0.7673 -1.9694 0.0239
H 0.1270 -2.1281 0.6305
C -0.1229 1.1327 2.3139
C -0.2692 0.4154 -0.1431
C -0.3853 1.5512 0.8783
H -2.1023 -0.5023 -0.2984
C 0.2442 -4.4800 -0.7196
H 0.7354 -0.0064 -0.0637
N -1.2247 -0.6419 0.1825
H 0.6432 -5.4112 -1.0878

Harmonic vibrations (cm^-1): 20, 49, 75, 80, 105, 157, 192, 214, 224, 248, 277, 317, 355, 366, 418, 440, 446, 530, 571, 606, 624, 710, 723, 771, 831, 842, 871, 903, 931, 936, 950, 973, 992, 996, 1028, 1043, 1055, 1094, 1128, 1147, 1155, 1173, 1189, 1210, 1226, 1249, 1256, 1290, 1301, 1317, 1330, 1348, 1354, 1362, 1382, 1384, 1394, 1407, 1416, 1418, 1422, 1455, 1483, 1484, 1498, 1509, 1510, 1515, 1521, 1522, 1676, 2942, 2975, 3000, 3031, 3039, 3042, 3055, 3058, 3086, 3087, 3100, 3102, 3104, 3114, 3130, 3180, 3200, 3274, 3549
Zero-point energy: 180.2 kcal/mol
Entropy at 298.15 K (vibrations below 60 cm^-1 counted as 60): 488.5 J/(mol K)
Rotational constants (GHz): 1.231, 0.455, 0.372

### C=COCc1cc(OC2CC2)ncc1C(=O)Nc1nnc(Cl)[nH]1, C14H14ClN5O3

37
C=COCc1cc(OC2CC2)ncc1C(=O)Nc1nnc(Cl)[nH]1 C14H14ClN5O3
H -1.6480 2.3869 -3.6765
Cl -3.0915 2.3189 -6.3182
O -0.6737 2.3404 -1.8611
N 1.7851 1.4770 1.3314
C -2.0791 -3.0379 -0.8813
H -3.6865 -2.4830 0.3982
C 3.1749 1.1352 3.5400
O 2.0853 0.2759 3.2762
N -1.9542 1.4960 -4.0374
H 3.9543 -0.3913 4.9046
H -3.9437 -3.9214 -0.7332
N -1.1192 0.1461 -2.2132
N -2.7970 -0.1261 -5.2720
C 4.1502 0.5985 4.5226
O -1.1213 -2.1162 -0.5549
C -1.5051 -1.1575 0.4275
H 0.1295 -1.1732 2.5550
H -1.7717 -1.6735 1.3507
N -2.2417 -0.6869 -4.1273
C -2.6089 1.1552 -5.1835
C 1.0784 1.6343 0.2072
C -0.6220 1.1793 -1.4754
C 1.4314 0.4797 2.1211
H 2.9158 2.1821 3.5376
C 0.3736 -0.3970 1.8444
H -0.9937 -0.8103 -1.8996
H -1.7114 -3.6975 -1.6522
C 0.0272 0.8169 -0.1849
H -2.3791 -0.6042 0.0724
H 5.2099 1.4778 2.7498
C -3.3000 -3.1402 -0.3636
H 4.5933 1.2897 5.2218
C 4.5183 0.7097 3.0584
C -0.3426 -0.2382 0.6768
H 4.5580 -0.2097 2.4947
H 1.3604 2.4626 -0.4282
C -1.7552 0.3021 -3.4278

Harmonic vibrations (cm^-1): 23, 30, 41, 49, 55, 66, 94, 102, 113, 121, 137, 153, 194, 214, 236, 253, 269, 288, 325, 328, 381, 386, 399, 423, 455, 476, 510, 546, 567, 616, 623, 664, 685, 693, 707, 727, 735, 753, 754, 787, 792, 809, 839, 846, 854, 887, 902, 951, 977, 978, 980, 1002, 1008, 1012, 1022, 1036, 1048, 1054, 1074, 1087, 1123, 1134, 1150, 1183, 1196, 1204, 1218, 1242, 1246, 1285, 1303, 1316, 1341, 1351, 1389, 1403, 1404, 1443, 1449, 1461, 1478, 1493, 1511, 1524, 1530, 1566, 1599, 1651, 1655, 1684, 1715, 3027, 3085, 3154, 3158, 3185, 3198, 3202, 3206, 3225, 3244, 3257, 3279, 3471, 3602
Zero-point energy: 175.4 kcal/mol
Entropy at 298.15 K (vibrations below 60 cm^-1 counted as 60): 632.9 J/(mol K)
Rotational constants (GHz): 0.461, 0.101, 0.086

### C=COCc1ccc(C(C)C)cc1CC(=O)OC, C15H20O3

38
C=COCc1ccc(C(C)C)cc1CC(=O)OC C15H20O3
C 0.9987 -0.7914 -0.6925
C 0.6997 -2.1111 -0.3754
C -0.7401 -1.4145 1.4362
C 0.6906 1.6890 -0.2418
H 3.1298 -0.0206 -4.0449
H 2.0972 -1.3839 -2.4297
O 3.1711 -0.0488 -1.2794
H 1.1464 -2.9069 -0.9576
C -3.0865 -1.2116 2.2946
C 0.4267 0.2330 0.0739
C -1.1566 -1.2134 3.9056
C -0.4303 -0.0903 1.1198
H -2.0758 3.8800 -2.2119
H 1.6793 1.8185 -0.6730
C -2.4399 3.1424 -1.5019
H 1.5207 0.2929 -2.4753
H 0.6154 2.2808 0.6672
C 4.0231 0.2689 -3.5158
H -3.0801 -0.1235 2.2193
H -3.7663 -1.4881 3.1008
H -2.8251 2.2840 -2.0459
O -1.3859 2.7372 -0.6209
H -0.3787 -3.4576 0.9008
H -1.7358 -2.8310 2.6375
H -0.1619 -1.6024 4.1190
H 5.0288 0.5853 -1.6825
H -1.0962 -0.1245 3.8949
O -0.2516 2.0558 -2.4333
H -3.2048 3.5680 -0.8630
C -0.1606 -2.4222 0.6727
H -0.8683 0.7163 1.6957
H 4.8830 0.5675 -4.0931
C 4.1205 0.2854 -2.1853
H -1.8225 -1.5027 4.7186
H -3.4787 -1.6101 1.3598
C -0.3321 2.1785 -1.2370
C 1.9273 -0.4876 -1.8285
C -1.6807 -1.7416 2.5720

Harmonic vibrations (cm^-1): 25, 28, 36, 44, 57, 77, 82, 127, 148, 160, 172, 206, 211, 233, 238, 259, 278, 294, 312, 333, 399, 424, 446, 466, 486, 540, 557, 600, 625, 659, 712, 714, 752, 787, 833, 836, 848, 880, 898, 920, 933, 949, 966, 974, 976, 983, 988, 1016, 1034, 1054, 1089, 1135, 1141, 1158, 1171, 1186, 1198, 1219, 1237, 1246, 1252, 1274, 1286, 1315, 1338, 1341, 1350, 1352, 1380, 1402, 1416, 1421, 1449, 1461, 1477, 1493, 1496, 1497, 1497, 1508, 1509, 1514, 1534, 1548, 1625, 1664, 1678, 1790, 3029, 3031, 3033, 3036, 3066, 3081, 3090, 3105, 3110, 3115, 3118, 3148, 3153, 3165, 3168, 3179, 3181, 3185, 3204, 3275
Zero-point energy: 202.6 kcal/mol
Entropy at 298.15 K (vibrations below 60 cm^-1 counted as 60): 595.3 J/(mol K)
Rotational constants (GHz): 0.498, 0.282, 0.200

### C=CON(c1ncn[nH]1)[C@](C(=O)c1ccncc1)(C(C)C)N(C)C, C16H22N6O2

46
C=CON(c1ncn[nH]1)[C@](C(=O)c1ccncc1)(C(C)C)N(C)C C16H22N6O2
C -0.6972 2.2148 1.2940
C 2.1777 1.2613 0.6392
H -1.1015 3.8329 -0.0104
H -1.7149 -3.0887 -1.7918
H -1.0177 -1.4912 3.2656
C 1.2119 -1.7581 1.7511
H 0.6640 0.4219 -2.2171
N 1.3248 0.4462 -0.2143
H 0.4934 0.1493 2.3811
C 2.0452 -3.3108 -2.1360
C -2.6255 1.7312 -1.0341
H -0.0624 3.8318 3.8914
C -0.6299 -1.0029 -0.6309
C 0.0451 0.0362 0.3051
N -0.5809 4.3344 1.9293
H -0.6033 -4.9866 -2.9480
C 1.5205 -2.2146 -1.4596
H 2.2327 0.8615 1.6462
O -1.2614 1.6743 -0.8338
C -0.3104 3.4915 2.9016
H 1.0716 2.0309 -1.6202
H 2.1743 -1.4656 -1.0465
N -0.3775 2.1695 2.5738
H 3.1812 1.2521 0.2123
H 1.3556 -2.0503 2.7910
N -0.9726 1.1339 0.4526
H 2.3557 0.8610 -1.9712
C 0.1371 -2.1092 -1.3207
C 0.1736 -0.6408 1.7073
H 1.8523 2.3064 0.6986
C -1.1634 -1.1467 2.2425
C -0.6395 -3.1293 -1.8740
C -3.1134 2.5037 -1.9967
O -1.8357 -1.0001 -0.7375
C -0.0149 -4.1855 -2.5207
H 2.1741 -1.4487 1.3490
H 0.8843 -2.6421 1.2059
H -1.9164 -0.3635 2.2511
H -2.4690 3.1052 -2.6209
C 1.3453 0.9728 -1.5737
H 3.1168 -3.4039 -2.2571
H -3.1967 1.0929 -0.3790
N -0.8231 3.4910 0.8906
N 1.3099 -4.2909 -2.6626
H -4.1745 2.5077 -2.1817
H -1.5450 -1.9846 1.6589

Harmonic vibrations (cm^-1): 9, 33, 46, 52, 63, 78, 88, 125, 138, 144, 160, 171, 189, 203, 214, 221, 234, 246, 264, 276, 287, 308, 312, 323, 339, 360, 388, 390, 408, 432, 441, 452, 470, 513, 533, 557, 588, 668, 676, 678, 685, 712, 713, 751, 766, 779, 856, 860, 886, 904, 905, 910, 929, 942, 951, 974, 976, 983, 1002, 1009, 1011, 1016, 1033, 1062, 1076, 1081, 1089, 1103, 1106, 1124, 1125, 1169, 1171, 1185, 1194, 1216, 1224, 1231, 1249, 1254, 1283, 1295, 1309, 1314, 1330, 1349, 1366, 1405, 1409, 1420, 1429, 1437, 1439, 1457, 1481, 1487, 1493, 1499, 1502, 1510, 1514, 1520, 1520, 1533, 1538, 1580, 1596, 1635, 1685, 1736, 2994, 3007, 3044, 3046, 3069, 3074, 3105, 3112, 3126, 3134, 3135, 3146, 3160, 3170, 3175, 3180, 3222, 3237, 3244, 3272, 3275, 3684
Zero-point energy: 237.3 kcal/mol
Entropy at 298.15 K (vibrations below 60 cm^-1 counted as 60): 662.9 J/(mol K)
Rotational constants (GHz): 0.457, 0.178, 0.160

### C=CO/N=C(\N)c1cnc(C(=C)N)c2c(C(C)(C)C)c[nH]c12, C16H21N5O

43
C=CO/N=C(\N)c1cnc(C(=C)N)c2c(C(C)(C)C)c[nH]c12 C16H21N5O
H -1.2019 2.0034 -2.8966
C -0.2683 -0.5226 2.1989
C 0.2842 0.1177 -1.3567
N 0.0253 -1.0250 4.5734
C 0.5954 -0.7844 3.3563
H 2.0857 0.3555 -3.4834
C -0.2875 1.6119 -3.3286
H -2.0965 -0.4396 -2.7376
H 0.9972 -0.3171 -4.6885
H -0.3966 1.6166 -4.4148
C 0.0000 0.1856 -2.8493
H 0.5371 2.2760 -3.0662
H -0.9451 -1.7646 -2.9099
N -2.4755 -0.2464 1.2746
H 0.6649 -1.0119 5.3489
H -0.8732 -0.6139 4.7438
H 3.8897 0.5268 2.6008
C -1.1655 -0.7393 -3.2100
C 4.4213 0.1066 3.4377
C -1.9749 0.1224 0.0923
C -1.6511 -0.5745 2.2764
C 3.8391 -0.6879 4.3307
H -3.7274 2.3837 -1.8392
C 1.5473 -0.0620 -0.8573
C 0.2402 -0.2371 0.9232
H -4.9204 0.2736 -1.3542
C -0.5955 0.0391 -0.1934
H -1.3184 -0.7272 -4.2906
C 1.2290 -0.3049 -3.6235
H 2.2846 -0.4917 1.1184
C -3.0198 0.6789 -0.8063
H -2.0761 2.5392 -1.0087
H 5.4630 0.3473 3.5740
N -4.0752 -0.1944 -1.0671
H -4.2475 -0.8058 -0.2825
H 4.3558 -1.0906 5.1895
O 2.5433 -1.1153 4.3488
H -2.1443 -0.8871 3.1879
N 1.8728 -0.8165 3.1413
N 1.5254 -0.2410 0.5048
C -2.9371 1.9381 -1.2508
H 1.5125 -1.3143 -3.3243
H 2.4841 -0.1073 -1.3824

Harmonic vibrations (cm^-1): 25, 44, 53, 58, 69, 77, 101, 135, 153, 174, 188, 209, 220, 231, 243, 254, 274, 304, 319, 327, 337, 345, 361, 375, 385, 394, 417, 428, 448, 457, 518, 539, 542, 569, 586, 612, 624, 642, 674, 683, 686, 708, 714, 719, 733, 771, 792, 816, 834, 835, 845, 850, 915, 942, 945, 952, 954, 958, 978, 989, 1000, 1014, 1048, 1053, 1082, 1123, 1145, 1154, 1196, 1198, 1225, 1247, 1254, 1269, 1301, 1335, 1338, 1339, 1385, 1394, 1399, 1423, 1426, 1429, 1440, 1448, 1474, 1484, 1494, 1499, 1509, 1510, 1518, 1531, 1573, 1596, 1629, 1640, 1653, 1676, 1701, 1703, 3027, 3030, 3034, 3095, 3098, 3104, 3111, 3154, 3157, 3165, 3172, 3184, 3215, 3257, 3273, 3284, 3538, 3596, 3600, 3639, 3715
Zero-point energy: 223.9 kcal/mol
Entropy at 298.15 K (vibrations below 60 cm^-1 counted as 60): 633.7 J/(mol K)
Rotational constants (GHz): 0.471, 0.180, 0.139